Conformers of FC(F)(F)O[C@@H]1C=C1Oc1ccccc1, calculated (isolated molecules, atoms numbered as in the SMILES, hydrogens last, ±0.1 kcal/mol)

conformer: shape, energy above the lowest (kcal/mol)
- 1: F1-C2-O5-C6 -59°; C2-O5-C6-C7 -83°; C7-C8-O9-C10 -7°; C8-O9-C10-C11 156°, 0.00
- 2: F1-C2-O5-C6 176°; C2-O5-C6-C7 143°; C7-C8-O9-C10 166°; C8-O9-C10-C11 146°, 0.19
- 3: F1-C2-O5-C6 -62°; C2-O5-C6-C7 151°; C7-C8-O9-C10 166°; C8-O9-C10-C11 -39°, 0.21
- 4: F1-C2-O5-C6 61°; C2-O5-C6-C7 156°; C7-C8-O9-C10 166°; C8-O9-C10-C11 -42°, 0.28